# Bond lengths and angles (calculated, gas phase, atoms numbered as in the SMILES, hydrogens last)

## c1ccc2c(c1)CC[C@@H]1CCCN[C@H]21

bond	length (Å)
C1:C2	1.392
C2:C3	1.387
C3:C4	1.396
C4:C5	1.397
C5:C6	1.397
C5-C7	1.510
C7-C8	1.523
C8-C9	1.524
C9-C10	1.529
C10-C11	1.526
C11-C12	1.520
C12-N13	1.458
N13-C14	1.465
C6:C1	1.387
C14-C9	1.529
C14-C4	1.508

angle	value (degrees)
C2-C1-C6	119.7
C1-C2-C3	119.3
C2-C3-C4	121.2
C3-C4-C5	119.5
C3-C4-C14	118.9
C5-C4-C14	121.6
C4-C5-C6	118.8
C4-C5-C7	121.5
C6-C5-C7	119.6
C5-C6-C1	121.4
C5-C7-C8	113.0
C7-C8-C9	110.0
C8-C9-C10	113.8
C8-C9-C14	109.1

## c1ccc2c(c1)CC[C@@H]1CCCNCC[C@@H]1C2

bond	length (Å)
C1:C2	1.388
C2:C3	1.391
C3:C4	1.394
C4:C5	1.401
C5:C6	1.393
C5-C7	1.503
C7-C8	1.533
C8-C9	1.533
C9-C10	1.545
C10-C11	1.529
C11-C12	1.527
C12-N13	1.464
N13-C14	1.461
C14-C15	1.523
C15-C16	1.532
C16-C17	1.541
C6:C1	1.391
C16-C9	1.541
C17-C4	1.503

angle	value (degrees)
C2-C1-C6	119.5
C1-C2-C3	119.5
C2-C3-C4	121.3
C3-C4-C5	119.1
C3-C4-C17	120.0
C5-C4-C17	120.8
C4-C5-C6	119.2
C4-C5-C7	120.3
C6-C5-C7	120.4
C5-C6-C1	121.3
C5-C7-C8	112.7
C7-C8-C9	116.6
C8-C9-C10	111.4
C8-C9-C16	114.1

## c1ccc2c(c1)CC[C@@H]1CCCNCC[C@H]1C2

bond	length (Å)
C1:C2	1.389
C2:C3	1.391
C3:C4	1.394
C4:C5	1.399
C5:C6	1.393
C5-C7	1.500
C7-C8	1.531
C8-C9	1.536
C9-C10	1.538
C10-C11	1.539
C11-C12	1.523
C12-N13	1.458
N13-C14	1.462
C14-C15	1.536
C15-C16	1.536
C16-C17	1.544
C6:C1	1.391
C16-C9	1.538
C17-C4	1.502

angle	value (degrees)
C2-C1-C6	119.6
C1-C2-C3	119.6
C2-C3-C4	121.2
C3-C4-C5	119.1
C3-C4-C17	120.2
C5-C4-C17	120.6
C4-C5-C6	119.4
C4-C5-C7	119.7
C6-C5-C7	120.9
C5-C6-C1	121.1
C5-C7-C8	113.1
C7-C8-C9	117.3
C8-C9-C10	107.4
C8-C9-C16	114.9

## c1ccc2c(c1)CC[C@@H]1CCCO[C@@H]21

bond	length (Å)
C1:C2	1.392
C2:C3	1.387
C3:C4	1.396
C4:C5	1.399
C5:C6	1.397
C5-C7	1.511
C7-C8	1.523
C8-C9	1.519
C9-C10	1.522
C10-C11	1.525
C11-C12	1.519
C12-O13	1.419
O13-C14	1.418
C6:C1	1.387
C14-C9	1.522
C14-C4	1.507

angle	value (degrees)
C2-C1-C6	119.6
C1-C2-C3	119.7
C2-C3-C4	120.8
C3-C4-C5	119.8
C3-C4-C14	119.6
C5-C4-C14	120.6
C4-C5-C6	118.8
C4-C5-C7	121.9
C6-C5-C7	119.3
C5-C6-C1	121.3
C5-C7-C8	113.0
C7-C8-C9	110.0
C8-C9-C10	114.1
C8-C9-C14	108.5

## c1ccc2c(c1)CC[C@@H]1CCNC[C@@H]21

bond	length (Å)
C1:C2	1.390
C2:C3	1.387
C3:C4	1.399
C4:C5	1.402
C5:C6	1.397
C5-C7	1.511
C7-C8	1.521
C8-C9	1.518
C9-C10	1.522
C10-C11	1.519
C11-N12	1.457
N12-C13	1.458
C13-C14	1.526
C6:C1	1.386
C14-C9	1.529
C14-C4	1.517

angle	value (degrees)
C2-C1-C6	119.2
C1-C2-C3	119.7
C2-C3-C4	121.7
C3-C4-C5	118.5
C3-C4-C14	120.6
C5-C4-C14	120.9
C4-C5-C6	119.4
C4-C5-C7	122.2
C6-C5-C7	118.5
C5-C6-C1	121.6
C5-C7-C8	113.0
C7-C8-C9	109.6
C8-C9-C10	113.5
C8-C9-C14	109.7

## c1ccc2c(c1)CC[C@@H]1NCCCO[C@@H]21

bond	length (Å)
C1:C2	1.393
C2:C3	1.386
C3:C4	1.397
C4:C5	1.397
C5:C6	1.398
C5-C7	1.508
C7-C8	1.520
C8-C9	1.520
C9-N10	1.455
N10-C11	1.458
C11-C12	1.531
C12-C13	1.528
C13-O14	1.416
O14-C15	1.420
C6:C1	1.386
C15-C9	1.531
C15-C4	1.515

angle	value (degrees)
C2-C1-C6	119.6
C1-C2-C3	119.6
C2-C3-C4	121.0
C3-C4-C5	119.5
C3-C4-C15	118.5
C5-C4-C15	122.0
C4-C5-C6	119.0
C4-C5-C7	121.4
C6-C5-C7	119.6
C5-C6-C1	121.3
C5-C7-C8	112.4
C7-C8-C9	110.7
C8-C9-N10	109.1
C8-C9-C15	109.4